# Reaction enthalpies from bond strengths (calculated, isolated molecules, 298.15 K, bond dissociation enthalpies in kJ/mol, ±2 kJ/mol)

O=C1CC(B(O)O)C(=O)N1 + F -> O=C1NC(=O)C(B(O)O)C1F + [H][H]; broken C-H in O=C1CC(B(O)O)C(=O)N1 392.9, F-H in F 570.3; formed C-F in O=C1NC(=O)C(B(O)O)C1F 423.6, H-H in [H][H] 435.4; ΔH 963.2 - 859.0 = 104.2 kJ/mol

O=C1CC(Br)C(=O)N1 + C -> CC1CC(=O)NC1=O + Br; broken C-Br in O=C1CC(Br)C(=O)N1 253.8, C-H in C 438.0; formed C-C in CC1CC(=O)NC1=O 354.2, Br-H in Br 364.7; ΔH 691.8 - 718.9 = -27.1 kJ/mol